**Conformers of CSCC(=O)C(C)(C)C, calculated (gas phase, atoms numbered as in the SMILES, hydrogens last, machine-learned potential, ±0.1 kcal/mol)**

conformer: shape, energy above the lowest (kcal/mol)
- 1: C1-S2-C3-C4 -64°; S2-C3-C4-O5 99°; C3-C4-C6-C7 -12°, 0.00
- 2: C1-S2-C3-C4 70°; S2-C3-C4-O5 -85°; C3-C4-C6-C7 74°, 0.03
- 3: C1-S2-C3-C4 62°; S2-C3-C4-O5 11°; C3-C4-C6-C7 -43°, 1.89
- 4: C1-S2-C3-C4 66°; S2-C3-C4-O5 -3°; C3-C4-C6-C7 -122°, 2.62